# Conformers (calculated, gas phase, atoms numbered as in the SMILES, hydrogens last, from a machine-learned potential, ±0.004 eV)

## C=CCCCCc1ccc(F)cc1

conformer: shape | energy above the lowest (eV)
1: C1-C2-C3-C4 121°; C2-C3-C4-C5 -65°; C3-C4-C5-C6 -179°; C4-C5-C6-C7 -63°; C5-C6-C7-C8 -72° | 0.000
2: C1-C2-C3-C4 121°; C2-C3-C4-C5 -58°; C3-C4-C5-C6 -61°; C4-C5-C6-C7 -60°; C5-C6-C7-C8 -69° | 0.004
3: C1-C2-C3-C4 -119°; C2-C3-C4-C5 66°; C3-C4-C5-C6 -180°; C4-C5-C6-C7 -65°; C5-C6-C7-C8 -73° | 0.005
4: C1-C2-C3-C4 120°; C2-C3-C4-C5 177°; C3-C4-C5-C6 -179°; C4-C5-C6-C7 -64°; C5-C6-C7-C8 -72° | 0.005
5: C1-C2-C3-C4 -117°; C2-C3-C4-C5 -179°; C3-C4-C5-C6 -180°; C4-C5-C6-C7 180°; C5-C6-C7-C8 89° | 0.005

## C/C=C/[C@@H]1C[C@@H]1CC(=O)O

1: C2-C3-C4-C5 -21°; C5-C6-C7-C8 -151°; C6-C7-C8-O9 5°; C7-C8-O10-H22 -179° | 0.000
2: C2-C3-C4-C5 -154°; C5-C6-C7-C8 -152°; C6-C7-C8-O9 -19°; C7-C8-O10-H22 178° | 0.012
3: C2-C3-C4-C5 -150°; C5-C6-C7-C8 -141°; C6-C7-C8-O9 137°; C7-C8-O10-H22 -180° | 0.030
4: C2-C3-C4-C5 -22°; C5-C6-C7-C8 84°; C6-C7-C8-O9 6°; C7-C8-O10-H22 -179° | 0.030
5: C2-C3-C4-C5 -23°; C5-C6-C7-C8 -151°; C6-C7-C8-O9 125°; C7-C8-O10-H22 180° | 0.043

## C/C=C/[C@@H]1C[C@H]1CC(=O)O

1: C2-C3-C4-C5 104°; C5-C6-C7-C8 159°; C6-C7-C8-O9 9°; C7-C8-O10-H22 -179° | 0.000
2: C2-C3-C4-C5 -25°; C5-C6-C7-C8 152°; C6-C7-C8-O9 2°; C7-C8-O10-H22 -180° | 0.005
3: C2-C3-C4-C5 -23°; C5-C6-C7-C8 -87°; C6-C7-C8-O9 -15°; C7-C8-O10-H22 178° | 0.022
4: C2-C3-C4-C5 97°; C5-C6-C7-C8 151°; C6-C7-C8-O9 -129°; C7-C8-O10-H22 180° | 0.027
5: C2-C3-C4-C5 33°; C5-C6-C7-C8 -86°; C6-C7-C8-O9 -6°; C7-C8-O10-H22 179° | 0.052

## C/C=C\[C@@H]1C[C@@H]1CC(=O)O

1: C2-C3-C4-C5 173°; C5-C6-C7-C8 -151°; C6-C7-C8-O9 -10°; C7-C8-O10-H22 179° | 0.000
2: C2-C3-C4-C5 -50°; C5-C6-C7-C8 -154°; C6-C7-C8-O9 4°; C7-C8-O10-H22 -179° | 0.049
3: C2-C3-C4-C5 161°; C5-C6-C7-C8 -151°; C6-C7-C8-O9 138°; C7-C8-O10-H22 -178° | 0.050
4: C2-C3-C4-C5 150°; C5-C6-C7-C8 91°; C6-C7-C8-O9 3°; C7-C8-O10-H22 -179° | 0.062
5: C2-C3-C4-C5 -53°; C5-C6-C7-C8 87°; C6-C7-C8-O9 7°; C7-C8-O10-H22 -179° | 0.075

## C/C=C\[C@@H]1C[C@H]1CC(=O)O

1: C2-C3-C4-C5 -152°; C5-C6-C7-C8 144°; C6-C7-C8-O9 -101°; C7-C8-O10-H22 -176° | 0.000
2: C2-C3-C4-C5 -146°; C5-C6-C7-C8 157°; C6-C7-C8-O9 7°; C7-C8-O10-H22 -179° | 0.004
3: C2-C3-C4-C5 -89°; C5-C6-C7-C8 158°; C6-C7-C8-O9 9°; C7-C8-O10-H22 -179° | 0.062
4: C2-C3-C4-C5 146°; C5-C6-C7-C8 -86°; C6-C7-C8-O9 -9°; C7-C8-O10-H22 178° | 0.072

## C[C@@H](c1nnc(N)c(C(=O)C[P@](C)CNN)n1)N1CCCNC1

1: C1-C2-C3-N4 41°; N5-C6-N7-H28 -171°; C6-C8-C9-O10 10°; C8-C9-C11-P12 92°; C9-C11-P12-C13 60°; C2 on N18 equatorial; hydrogen bond N7-H···O10 1.98 Å | 0.000
2: C1-C2-C3-N4 34°; N5-C6-N7-H28 8°; C6-C8-C9-O10 7°; C8-C9-C11-P12 93°; C9-C11-P12-C13 54°; C2 on N18 equatorial; hydrogen bond N7-H···O10 1.98 Å | 0.142
3: C1-C2-C3-N4 59°; N5-C6-N7-H28 -7°; C6-C8-C9-O10 2°; C8-C9-C11-P12 89°; C9-C11-P12-C13 -175°; C2 on N18 equatorial; hydrogen bond N7-H···O10 1.98 Å | 0.208
4: C1-C2-C3-N4 -140°; N5-C6-N7-H28 11°; C6-C8-C9-O10 5°; C8-C9-C11-P12 77°; C9-C11-P12-C13 141°; C2 on N18 axial; hydrogen bond N7-H···O10 2.01 Å | 0.272
5: C1-C2-C3-N4 35°; N5-C6-N7-H28 -171°; C6-C8-C9-O10 2°; C8-C9-C11-P12 85°; C9-C11-P12-C13 -173°; C2 on N18 axial; hydrogen bond N7-H···O10 2.00 Å; hydrogen bond N15-H···O10 2.26 Å | 0.350